# Conformers, calculated (gas phase, atoms numbered as in the SMILES, hydrogens last, machine-learned potential, ±0.004 eV)

## Cc1ccccc1[C@@H](O)N1C[C@H]([N+](=O)[O-])SCC[C@H]1[Si](C)(C)C

conformer  shape                                                                                                  ΔE (eV)
1          C6-C7-C8-O9 -22°; C7-C8-O9-H32 -61°; C7-C8-N10-C11 167°; C11-C12-N13-O14 -131°; C18-C19-Si20-C21 177°  0.000
2          C6-C7-C8-O9 -59°; C7-C8-O9-H32 42°; C7-C8-N10-C11 59°; C11-C12-N13-O14 80°; C18-C19-Si20-C21 -156°     0.086
3          C6-C7-C8-O9 -24°; C7-C8-O9-H32 77°; C7-C8-N10-C11 -23°; C11-C12-N13-O14 66°; C18-C19-Si20-C21 -164°    0.116
4          C6-C7-C8-O9 127°; C7-C8-O9-H32 -34°; C7-C8-N10-C11 65°; C11-C12-N13-O14 77°; C18-C19-Si20-C21 -161°    0.122
5          C6-C7-C8-O9 -11°; C7-C8-O9-H32 -166°; C7-C8-N10-C11 -56°; C11-C12-N13-O14 117°; C18-C19-Si20-C21 73°   0.133

## Cc1ccccc1[C@@H](S[C@@]12CCCC[C@H]1CCOC2)C(F)F

conformer  shape                                                                                                                                                                                                     ΔE (eV)
1          C6-C7-C8-S9 -40°; C7-C8-S9-C10 -69°; C8-S9-C10-C11 101°; C7-C8-C20-F21 57°; S9 on C10 axial; C19 on C10 equatorial; C16 on C15 equatorial; S9 on C10 axial; C11 on C10 equatorial; C14 on C15 equatorial  0.000
2          C6-C7-C8-S9 -104°; C7-C8-S9-C10 38°; C8-S9-C10-C11 63°; C7-C8-C20-F21 -76°; S9 on C10 axial; C19 on C10 equatorial; C16 on C15 equatorial; S9 on C10 axial; C11 on C10 equatorial; C14 on C15 equatorial  0.176
3          C6-C7-C8-S9 -41°; C7-C8-S9-C10 -94°; C8-S9-C10-C11 59°; C7-C8-C20-F21 -74°                                                                                                                                0.285
4          C6-C7-C8-S9 -35°; C7-C8-S9-C10 -95°; C8-S9-C10-C11 -72°; C7-C8-C20-F21 55°; S9 on C10 axial; C19 on C10 equatorial; C16 on C15 equatorial; S9 on C10 axial; C11 on C10 equatorial; C14 on C15 equatorial  0.298
5          C6-C7-C8-S9 -46°; C7-C8-S9-C10 -135°; C8-S9-C10-C11 69°; C7-C8-C20-F21 63°                                                                                                                                0.299

## Cc1ccccc1C[C@@H](Cc1nnc[nH]1)NO

conformer  shape                                                                                                                             ΔE (eV)
1          C6-C7-C8-C9 92°; C7-C8-C9-C10 176°; C8-C9-C10-C11 -168°; C9-C10-C11-N12 140°; C8-C9-N16-O17 -54°                                  0.000
2          C6-C7-C8-C9 96°; C7-C8-C9-C10 172°; C8-C9-C10-C11 54°; C9-C10-C11-N12 -133°; C8-C9-N16-O17 161°                                   0.020
3          C6-C7-C8-C9 -65°; C7-C8-C9-C10 178°; C8-C9-C10-C11 -168°; C9-C10-C11-N12 141°; C8-C9-N16-O17 -56°                                 0.030
4          C6-C7-C8-C9 -107°; C7-C8-C9-C10 43°; C8-C9-C10-C11 53°; C9-C10-C11-N12 33°; C8-C9-N16-O17 178°; hydrogen bond N16-H···N12 2.25 Å  0.047
5          C6-C7-C8-C9 -101°; C7-C8-C9-C10 69°; C8-C9-C10-C11 -169°; C9-C10-C11-N12 134°; C8-C9-N16-O17 59°                                  0.091

## Cc1ccccc1CC=O

conformer  shape                                ΔE (eV)
1          C6-C7-C8-C9 98°; C7-C8-C9-O10 120°   0.000
2          C6-C7-C8-C9 88°; C7-C8-C9-O10 -128°  0.035